## Enthalpies of isomers (calculated, isolated molecules, 298.15 K)

### C9H9NOS (±0.5 kcal/mol)

isomer,ΔH relative to the lowest isomer listed (kcal/mol)
NC(=O)CC(=S)c1ccccc1,0.0
NC(=O)/C=C/C=C/c1cccs1,13.8
Nc1ccc(C(=S)CC=O)cc1,17.1
CC(=O)CC(=S)c1ccncc1,21.1
N#CCC/C(O)=C/c1cccs1,22.0
N#CC/C=C(\O)Cc1cccs1,25.8
NC(=O)CC=C=Cc1cccs1,31.3
NC(=O)C=C=CCc1cccs1,33.2
CC(=O)NC=C=Cc1cccs1,36.1
S=C(C[C@H]1CO1)c1ccncc1,49.9
C(=C\c1cccs1)/C=N/[C@H]1CO1,56.9
C[S@](=O)C=C=Cc1ccncc1,64.7

### C10H14O2 (±0.5 kcal/mol)

isomer,ΔH relative to the lowest isomer listed (kcal/mol)
CC[C@@H]1C=C[C@H](CC(=O)O)C=C1,0.0
C#C[C@H]1CCC[C@H](C(=O)OC)C1,25.1
C=CO[C@H](C#CC)/C=C/CCO,75.6

### C14H19PS (±0.7 kcal/mol)

isomer,ΔH relative to the lowest isomer listed (kcal/mol)
C=C[C@H](S/C=C/P(C)C)c1ccc(C)cc1,0.0
C=C[C@H](Cc1ccccc1)S/C=C/P(C)C,1.2

### C10H21NO (±0.5 kcal/mol)

isomer,ΔH relative to the lowest isomer listed (kcal/mol)
CC(C)(C)CCCCCC(N)=O,0.0
CC(=O)NCCCCC(C)(C)C,2.8
CCCNC(=O)[C@H](CC)C(C)C,3.7
CC(C)CC(=N)OCC(C)(C)C,15.9
CC(C)COC(=N)CC(C)(C)C,16.7
CC(C)(C)[C@H]1CCC[C@@H](CO)N1,17.6

### C3H5BF3NO3 (±0.2 kcal/mol)

isomer,ΔH relative to the lowest isomer listed (kcal/mol)
OB(O)C/N=C/OC(F)(F)F,0.0
OB(O)C/N=C\OC(F)(F)F,0.1

### C6H9F3O2S (±0.5 kcal/mol)

isomer,ΔH relative to the lowest isomer listed (kcal/mol)
C[C@H](CC(F)(F)F)OC(=O)CS,0.0
CSC[C@H](OC(C)=O)C(F)(F)F,2.1
O=C(CC(F)(F)F)SCCCO,8.4
CCCOC(=S)COC(F)(F)F,22.7
CS(=O)(=O)C/C=C/CC(F)(F)F,23.8
COCCC(=S)OCC(F)(F)F,34.1

### C13H10F3NS (±0.8 kcal/mol)

isomer,ΔH relative to the lowest isomer listed (kcal/mol)
CSc1cc(C(F)(F)F)cc(-c2ccccc2)n1,0.0
CSc1cccnc1-c1ccc(C(F)(F)F)cc1,5.1
Cc1cc(F)cc2cnc(S/C=C/C(F)F)cc12,21.9

### C7H8FNO2 (±0.2 kcal/mol)

isomer,ΔH relative to the lowest isomer listed (kcal/mol)
O/N=C(/CCF)c1ccco1,0.0
O/N=C(\CCF)c1ccco1,0.8